## Bond strengths of CCc1cccc2ccc(S)cc12 (computed, isolated molecules, 298.15 K, ±0.6 kcal/mol)

bond	radicals formed	bond dissociation enthalpy (kcal/mol)
C-C	methyl radical, [CH3] + [CH2]c1cccc2ccc(S)cc12	76.2
S-H	CCc1cccc2ccc([S])cc12 + hydrogen atom, [H]	79.2
C-H	C[CH]c1cccc2ccc(S)cc12 + hydrogen atom, [H]	86.6
C-S	CCc1cccc2cc[c]cc12 + sulfanyl radical, [SH]	87.9
C-H	[CH2]Cc1cccc2ccc(S)cc12 + hydrogen atom, [H]	101.2
C-C	ethyl radical, [CH2]C + Sc1ccc2ccc[c]c2c1	102.2
C-H	CCc1cccc2ccc(S)[c]c12 + hydrogen atom, [H]	111.9
C-H	CCc1[c]ccc2ccc(S)cc12 + hydrogen atom, [H]	112.5
C-H	CCc1c[c]cc2ccc(S)cc12 + hydrogen atom, [H]	112.8
C-H	CCc1cccc2[c]cc(S)cc12 + hydrogen atom, [H]	112.9
C-H	CCc1cccc2c[c]c(S)cc12 + hydrogen atom, [H]	113.0
C-H	CCc1cc[c]c2ccc(S)cc12 + hydrogen atom, [H]	113.3